Bonds broken and formed, calculated (isolated molecules, 298.15 K, bond dissociation enthalpies in kJ/mol, ±1.8 kJ/mol):

[C-]#[N+]CC(C)C + C -> [C-]#[N+]CC(C)CC + [H][H]: ΔH 53.8 kJ/mol
  broken: C-H in [C-]#[N+]CC(C)C 427.2, C-H in C 438.0
  formed: C-C in [C-]#[N+]CC(C)CC 376.0, H-H in [H][H] 435.4

[C-]#[N+]CCCO + O -> OCCO + [C-]#[N+]C: ΔH 55.7 kJ/mol
  broken: C-C in [C-]#[N+]CCCO 360.6, O-H in O 496.4
  formed: C-O in OCCO 400.5, C-H in [C-]#[N+]C 400.8

[C-]#[N+]CCl + OO -> O + [C-]#[N+]C(O)Cl: ΔH -279.2 kJ/mol
  broken: H-C in [C-]#[N+]CCl 383.3, O-O in OO 209.5
  formed: H-O in O 496.4, C-O in [C-]#[N+]C(O)Cl 375.6